Bond dissociation enthalpy by substituent (calculated, gas phase, 298.15 K, ±2 kJ/mol):

substituent,molecule,product,bond dissociation enthalpy (kJ/mol)
H,O=C(O)Nc1ccco1,O=[C]Nc1ccco1 + [OH],459.3
carbamoyl,NC(=O)N(C(=O)O)c1ccco1,NC(=O)N([C]=O)c1ccco1 + [OH],465.7
fluoro,O=C(O)N(F)c1ccco1,O=[C]N(F)c1ccco1 + [OH],455.5
carboxy,O=C(O)N(C(=O)O)c1ccco1,O=[C]N(C(=O)O)c1ccco1 + [OH],466.4
propynyl,CC#CN(C(=O)O)c1ccco1,CC#CN([C]=O)c1ccco1 + [OH],456.2
trifluoromethoxy,O=C(O)N(OC(F)(F)F)c1ccco1,O=[C]N(OC(F)(F)F)c1ccco1 + [OH],445.8

substituent,molecule,product,bond dissociation enthalpy (kJ/mol)
benzyl,CC(=O)OC1CCN(Cc2ccccc2)CC1,CC(=O)OC1[CH]CN(Cc2ccccc2)CC1 + [H],425.2
isopropyl,CC(=O)OC1CCN(C(C)C)CC1,CC(=O)OC1[CH]CN(C(C)C)CC1 + [H],423.8
acetamido,CC(=O)NN1CCC(OC(C)=O)CC1,CC(=O)NN1C[CH]C(OC(C)=O)CC1 + [H],419.7
nitro,CC(=O)OC1CCN([N+](=O)[O-])CC1,CC(=O)OC1[CH]CN([N+](=O)[O-])CC1 + [H],426.1
methyl,CC(=O)OC1CCN(C)CC1,CC(=O)OC1[CH]CN(C)CC1 + [H],423.5
carbamoyl,CC(=O)OC1CCN(C(N)=O)CC1,CC(=O)OC1[CH]CN(C(N)=O)CC1 + [H],427.4
hydroxymethyl,CC(=O)OC1CCN(CO)CC1,CC(=O)OC1[CH]CN(CO)CC1 + [H],412.3
dimethylamino,CC(=O)OC1CCN(N(C)C)CC1,CC(=O)OC1[CH]CN(N(C)C)CC1 + [H],424.3
methylsulfonyl,CC(=O)OC1CCN(S(C)(=O)=O)CC1,CC(=O)OC1[CH]CN(S(C)(=O)=O)CC1 + [H],425.3
bromo,CC(=O)OC1CCN(Br)CC1,CC(=O)OC1[CH]CN(Br)CC1 + [H],426.1
formyl,CC(=O)OC1CCN(C=O)CC1,CC(=O)OC1[CH]CN(C=O)CC1 + [H],424.2
chloro,CC(=O)OC1CCN(Cl)CC1,CC(=O)OC1[CH]CN(Cl)CC1 + [H],423.5

substituent,molecule,product,bond dissociation enthalpy (kJ/mol)
acetoxy,CC(=O)Oc1cccnc1F,CC(=O)Oc1c[c]cnc1F + [H],479.6
formyl,O=Cc1cccnc1F,O=Cc1c[c]cnc1F + [H],480.8
carboxy,O=C(O)c1cccnc1F,O=C(O)c1c[c]cnc1F + [H],481.7
acetamido,CC(=O)Nc1cccnc1F,CC(=O)Nc1c[c]cnc1F + [H],478.7
carbamoyl,NC(=O)c1cccnc1F,NC(=O)c1c[c]cnc1F + [H],480.9
bromo,Fc1ncccc1Br,Fc1nc[c]cc1Br + [H],479.8
benzyl,Fc1ncccc1Cc1ccccc1,Fc1nc[c]cc1Cc1ccccc1 + [H],478.7
methyl,Cc1cccnc1F,Cc1c[c]cnc1F + [H],478.8
dimethylamino,CN(C)c1cccnc1F,CN(C)c1c[c]cnc1F + [H],477.6
hydroxymethyl,OCc1cccnc1F,OCc1c[c]cnc1F + [H],478.9
H,Fc1ccccn1,Fc1cc[c]cn1 + [H],480.1
acetyl,CC(=O)c1cccnc1F,CC(=O)c1c[c]cnc1F + [H],480.4